Enthalpies of isomers, calculated (gas phase, 298.15 K):

C16H21N5O2S (±1.4 kJ/mol):

isomer                                                   enthalpy above the lowest of these (kJ/mol)
C[C@@H](c1ncno1)[C@@]1(C[C@@H](O)c2nncs2)CCCCC[C@H]1C#N  0.0
C[C@@H](c1ncno1)[C@@]1(C[C@H](O)c2nncs2)CCCCC[C@@H]1C#N  0.7
C[C@@H](c1ncno1)[C@]1(C[C@@H](O)c2nncs2)CCCCC[C@@H]1C#N  16.9
C[C@@H](c1ncno1)[C@@]1(C[C@H](O)c2nncs2)CCCCC[C@H]1C#N   12.2

C16H29N3O2S2 (±1.4 kJ/mol):

isomer                                                                   enthalpy above the lowest of these (kJ/mol)
CN(C)[C@@H]1CC[C@@H]2C[C@@H](SC[C@@H]3CCC[C@H]3[N+](=O)[O-])CN[C@@H]2S1  7.6
CN(C)[C@@H]1CC[C@@H]2C[C@H](SC[C@@H]3CCC[C@@H]3[N+](=O)[O-])CN[C@H]2S1   10.6
CN(C)[C@@H]1CC[C@@H]2C[C@H](SC[C@H]3CCC[C@H]3[N+](=O)[O-])CN[C@H]2S1     0.0
CN(C)[C@@H]1CC[C@@H]2C[C@@H](SC[C@H]3CCC[C@@H]3[N+](=O)[O-])CN[C@H]2S1   8.0

C4H5O4P (±1.7 kJ/mol):

isomer                              enthalpy above the lowest of these (kJ/mol)
C#C/C=C\OP(=O)(O)O                  88.7
2-phosphonofuran, O=P(O)(O)c1ccco1  0.0

C13H18O3S (±1.1 kJ/mol):

isomer                                           enthalpy above the lowest of these (kJ/mol)
C#C[C@@H]1CCC[C@@H]2CCS[C@H](C(=O)OC)[C@H]2O1    0.6
C#C[C@@H]1CCC[C@H]2CCS[C@H](C(=O)OC)[C@@H]2O1    2.9
C#C[C@@H]1CCC[C@@H]2CCS[C@@H](C(=O)OC)[C@H]2O1   0.0
C#C[C@@H]1CCC[C@@H]2CCS[C@@H](C(=O)OC)[C@@H]2O1  21.8

C10H12N2O (±1 kJ/mol):

isomer                      enthalpy above the lowest of these (kJ/mol)
C=C[C@@H](CC#N)OC/C=C\CC#N  5.1
C=C[C@@H](CC#N)OC/C=C/CC#N  0.0

C13H14N6O3S (±1.4 kJ/mol):

isomer                                            enthalpy above the lowest of these (kJ/mol)
CN[C@@H](c1conc1C)[C@H](C(N)=O)c1cc(O)nc2nnsc12   4.4
CN[C@@H](c1conc1C)[C@@H](C(N)=O)c1cc(O)nc2nnsc12  0.0

C6H10OS2 (±0.8 kJ/mol):

isomer           enthalpy above the lowest of these (kJ/mol)
C=C(S)CO/C=C\SC  3.8
C=C(S)CO/C=C/SC  0.0

C14H28NO7PS (±1.4 kJ/mol):

isomer                                                              enthalpy above the lowest of these (kJ/mol)
CO[C@@H]1[C@H](C(=O)CO)[C@](C(C)(C)C)(S(=O)(=O)CO)[C@@]1(N)OP(C)C   16.5
CO[C@@H]1[C@@H](C(=O)CO)[C@](C(C)(C)C)(S(=O)(=O)CO)[C@]1(N)OP(C)C   22.1
CO[C@@H]1[C@@H](C(=O)CO)[C@@](C(C)(C)C)(S(=O)(=O)CO)[C@]1(N)OP(C)C  0.0
CO[C@@H]1[C@@H](C(=O)CO)[C@](C(C)(C)C)(S(=O)(=O)CO)[C@@]1(N)OP(C)C  10.1